Conformers of CS(=O)(=O)c1ccc(Cc2ccccc2)cc1, calculated (isolated molecules, atoms numbered as in the SMILES, hydrogens last, ±0.004 eV):

conformer	shape	relative energy (eV)
1	C1-S2-C5-C6 -92°; C7-C8-C9-C10 117°; C8-C9-C10-C11 111°	0.000
2	C1-S2-C5-C6 93°; C7-C8-C9-C10 126°; C8-C9-C10-C11 -57°	0.001
3	C1-S2-C5-C6 91°; C7-C8-C9-C10 159°; C8-C9-C10-C11 103°	0.004
4	C1-S2-C5-C6 -88°; C7-C8-C9-C10 90°; C8-C9-C10-C11 89°	0.011